Relaxed molecules: calculated positions (Å); atoms in no particular order

atom x y z
C1 -1.367 1.132 0.828
H2 3.618 -0.639 -0.330
H3 -2.235 1.419 1.418
C4 2.852 0.305 1.456
H5 -0.663 0.575 1.439
S6 -1.996 0.094 -0.452
C7 0.361 -1.260 -0.542
H8 -0.046 0.509 -1.719
H9 -0.906 2.009 0.384
C10 -0.539 -0.394 -1.367
C11 2.721 -0.445 0.242
C12 1.544 -0.872 -0.155
O13 -2.535 -1.090 0.151
H14 -0.952 -0.936 -2.220
O15 -2.797 0.891 -1.332
H16 -0.020 -2.223 -0.226
N17 2.959 0.922 2.429

SMILES: CS(=O)(=O)CC=C=CC#N

atom x y z
H1 0.099 1.968 -3.247
N2 -0.562 1.319 -1.200
H3 2.447 -1.893 0.639
H4 0.097 2.896 -0.078
H5 -2.033 -0.308 1.992
C6 -0.417 -0.131 0.605
O7 -1.450 -0.455 -2.332
C8 0.076 2.523 -1.106
O9 -0.346 1.121 -3.476
C10 -0.844 0.566 -2.385
H11 1.363 -2.861 2.641
C12 0.862 -2.092 2.071
C13 1.471 -1.549 0.949
C14 -0.401 -1.645 2.453
O15 0.564 3.106 -2.056
H16 1.317 -0.147 -0.673
C17 0.836 -0.557 0.202
O18 -1.147 0.868 -0.040
C19 -1.050 -0.663 1.720
H20 -0.885 -2.065 3.322

SMILES: O=CN(Oc1ccccc1)C(=O)O